Calculated conformers (gas phase, atoms numbered as in the SMILES, hydrogens last, machine-learned potential, ±0.4 kJ/mol)

**O=C[C@@H]1C[C@@H]2CC[C@H](C(=O)O)[C@@]2(COCCO)C1**

conformer: shape | relative energy (kJ/mol)
1: O1-C2-C3-C4 130°; C7-C8-C9-O10 -24°; C8-C9-O11-H29 176°; C8-C12-C13-O14 84°; C12-C13-O14-C15 -168°; hydrogen bond O17-H···O1 2.18 Å | 0.0
2: O1-C2-C3-C4 -1°; C7-C8-C9-O10 -19°; C8-C9-O11-H29 156°; C8-C12-C13-O14 82°; C12-C13-O14-C15 -154°; hydrogen bond O11-H···O17 2.00 Å | 1.4
3: O1-C2-C3-C4 2°; C7-C8-C9-O10 15°; C8-C9-O11-H29 -178°; C8-C12-C13-O14 -30°; C12-C13-O14-C15 172°; hydrogen bond O17-H···O10 2.05 Å | 7.7
4: O1-C2-C3-C4 143°; C7-C8-C9-O10 -16°; C8-C9-O11-H29 178°; C8-C12-C13-O14 -162°; C12-C13-O14-C15 -158°; hydrogen bond O17-H···O1 2.13 Å | 8.1
5: O1-C2-C3-C4 1°; C7-C8-C9-O10 -155°; C8-C9-O11-H29 176°; C8-C12-C13-O14 -31°; C12-C13-O14-C15 167° | 10.3

**O=C[C@@H]1C[C@@H]2CC[C@H](CO)[C@H](Cl)[C@@]2(OCS)[C@H]1Br**

1: O1-C2-C3-C4 143°; C7-C8-C9-O10 70°; C8-C9-O10-H31 -80°; C11-C13-O14-C15 69°; C13-O14-C15-S16 163°; C4 on C5 equatorial; C9 on C8 axial; Cl12 on C11 equatorial; O14 on C13 axial; C17 on C13 equatorial | 0.0
2: O1-C2-C3-C4 142°; C7-C8-C9-O10 179°; C8-C9-O10-H31 -39°; C11-C13-O14-C15 63°; C13-O14-C15-S16 171°; C4 on C5 equatorial; C9 on C8 axial; Cl12 on C11 equatorial; O14 on C13 axial; C17 on C13 equatorial | 0.8
3: O1-C2-C3-C4 -5°; C7-C8-C9-O10 -37°; C8-C9-O10-H31 -64°; C11-C13-O14-C15 76°; C13-O14-C15-S16 174°; C4 on C5 equatorial; C9 on C8 axial; Cl12 on C11 equatorial; O14 on C13 axial; C17 on C13 equatorial; hydrogen bond O10-H···O14 1.99 Å | 1.5
4: O1-C2-C3-C4 151°; C7-C8-C9-O10 -49°; C8-C9-O10-H31 162°; C11-C13-O14-C15 61°; C13-O14-C15-S16 170°; C4 on C5 equatorial; C9 on C8 axial; Cl12 on C11 equatorial; O14 on C13 axial; C17 on C13 equatorial | 10.5
5: O1-C2-C3-C4 -23°; C7-C8-C9-O10 67°; C8-C9-O10-H31 -176°; C11-C13-O14-C15 67°; C13-O14-C15-S16 143°; C4 on C5 equatorial; C9 on C8 axial; Cl12 on C11 equatorial; O14 on C13 axial; C17 on C13 equatorial | 15.9

**O=C[C@@H]1C[C@@H]2CC[C@H](CO)[C@H](Cl)[C@]2(OCS)[C@H]1Br**

1: O1-C2-C3-C4 -28°; C7-C8-C9-O10 176°; C8-C9-O10-H31 171°; C11-C13-O14-C15 -39°; C13-O14-C15-S16 -53°; C4 on C5 axial; C9 on C8 equatorial; Cl12 on C11 axial; O14 on C13 axial; C17 on C13 equatorial | 0.0
2: O1-C2-C3-C4 146°; C7-C8-C9-O10 69°; C8-C9-O10-H31 -172°; C11-C13-O14-C15 -58°; C13-O14-C15-S16 -160°; C4 on C5 axial; C9 on C8 equatorial; Cl12 on C11 axial; O14 on C13 axial; C17 on C13 equatorial | 4.0
3: O1-C2-C3-C4 -112°; C7-C8-C9-O10 173°; C8-C9-O10-H31 176°; C11-C13-O14-C15 -41°; C13-O14-C15-S16 -156° | 6.1
4: O1-C2-C3-C4 143°; C7-C8-C9-O10 64°; C8-C9-O10-H31 68°; C11-C13-O14-C15 -59°; C13-O14-C15-S16 -155°; C4 on C5 axial; C9 on C8 equatorial; Cl12 on C11 axial; O14 on C13 axial; C17 on C13 equatorial | 10.5
5: O1-C2-C3-C4 152°; C7-C8-C9-O10 -42°; C8-C9-O10-H31 -64°; C11-C13-O14-C15 -41°; C13-O14-C15-S16 -50°; C4 on C5 axial; C9 on C8 equatorial; Cl12 on C11 axial; O14 on C13 axial; C17 on C13 equatorial | 12.5

**O=C[C@@H]1C[C@H]2CC[C@@H](CO)[C@@H](Cl)[C@@]2(OCS)[C@H]1Br**

1: O1-C2-C3-C4 110°; C7-C8-C9-O10 173°; C8-C9-O10-H31 -87°; C11-C13-O14-C15 75°; C13-O14-C15-S16 -170°; C4 on C5 axial; C9 on C8 equatorial; Cl12 on C11 axial; O14 on C13 axial; C17 on C13 equatorial | 0.0
2: O1-C2-C3-C4 113°; C7-C8-C9-O10 -69°; C8-C9-O10-H31 171°; C11-C13-O14-C15 74°; C13-O14-C15-S16 100°; C4 on C5 axial; C9 on C8 equatorial; Cl12 on C11 axial; O14 on C13 axial; C17 on C13 equatorial | 0.8
3: O1-C2-C3-C4 104°; C7-C8-C9-O10 174°; C8-C9-O10-H31 -83°; C11-C13-O14-C15 173°; C13-O14-C15-S16 141°; C4 on C5 axial; C9 on C8 equatorial; Cl12 on C11 axial; O14 on C13 axial; C17 on C13 equatorial | 3.0
4: O1-C2-C3-C4 109°; C7-C8-C9-O10 -68°; C8-C9-O10-H31 174°; C11-C13-O14-C15 77°; C13-O14-C15-S16 -163°; C4 on C5 axial; C9 on C8 equatorial; Cl12 on C11 axial; O14 on C13 axial; C17 on C13 equatorial | 4.7
5: O1-C2-C3-C4 -5°; C7-C8-C9-O10 -179°; C8-C9-O10-H31 -172°; C11-C13-O14-C15 170°; C13-O14-C15-S16 155°; C4 on C5 axial; C9 on C8 equatorial; Cl12 on C11 axial; O14 on C13 axial; C17 on C13 equatorial | 8.4

**O=C[C@@H]1C[C@@H]2CCCCC[C@@H]2CCN[C@H]1Cn1nncc1F**

1: O1-C2-C3-C4 -111°; N14-C15-C16-N17 -56°; C15-C16-N17-N18 -73° | 0.0
2: O1-C2-C3-C4 134°; N14-C15-C16-N17 62°; C15-C16-N17-N18 -79°; hydrogen bond N14-H···N18 2.26 Å | 0.4
3: O1-C2-C3-C4 135°; N14-C15-C16-N17 -57°; C15-C16-N17-N18 -73° | 6.8
4: O1-C2-C3-C4 125°; N14-C15-C16-N17 -57°; C15-C16-N17-N18 84° | 8.4
5: O1-C2-C3-C4 -122°; N14-C15-C16-N17 -56°; C15-C16-N17-N18 -72° | 9.8

**O=C[C@@H]1C[C@@H]2CCCCC[C@H]2CCN[C@@H]1Cn1nncc1F**

1: O1-C2-C3-C4 -145°; N14-C15-C16-N17 61°; C15-C16-N17-N18 71° | 0.0
2: O1-C2-C3-C4 1°; N14-C15-C16-N17 168°; C15-C16-N17-N18 -57° | 2.8
3: O1-C2-C3-C4 -165°; N14-C15-C16-N17 68°; C15-C16-N17-N18 -81°; hydrogen bond N14-H···N18 2.22 Å | 3.1
4: O1-C2-C3-C4 129°; N14-C15-C16-N17 172°; C15-C16-N17-N18 97°; hydrogen bond N14-H···O1 2.20 Å | 3.9
5: O1-C2-C3-C4 20°; N14-C15-C16-N17 62°; C15-C16-N17-N18 73° | 7.0